## Computed proton affinity by substituent (gas phase, 298.15 K, from a machine-learned potential, ±1.7 kJ/mol)

substituent,molecule,product,proton affinity (kJ/mol)
trifluoromethyl,N=C(Br)CC(F)(F)F,[NH2+]=C(Br)CC(F)(F)F,847.0
H,CC(=N)Br,CC(=[NH2+])Br,870.9
hydroxy,N=C(Br)CO,[NH2+]=C(Br)CO,878.7
ethynyl,C#CCC(=N)Br,C#CCC(=[NH2+])Br,883.5
phenyl,N=C(Br)Cc1ccccc1,[NH2+]=C(Br)Cc1ccccc1,903.0
carbamoyl,N=C(Br)CC(N)=O,NC(=O)CC(=[NH2+])Br,914.7